Conformers of CC#CC/C(O)=C\[N+](=O)[O-] (computed, gas phase, atoms numbered as in the SMILES, hydrogens last, from a machine-learned potential, ±0.1 kcal/mol)

conformer: shape | energy above the lowest (kcal/mol)
1: C3-C4-C5-O6 0°; C4-C5-O6-H16 0°; C5-C7-N8-O9 180° | 0.00
2: C3-C4-C5-O6 90°; C4-C5-O6-H16 -176°; C5-C7-N8-O9 -178° | 4.22